## Enthalpies of isomers (computed, gas phase, 298.15 K)

### C7H9F2NO (±0.9 kJ/mol)

{"isomer": "NC(=O)/C(=C\\C(F)F)C1CC1", "relative_enthalpy_kj_per_mol": 0}
{"isomer": "NC(=O)/C(=C/C(F)F)C1CC1", "relative_enthalpy_kj_per_mol": 2}

### C9H11NO3S (±3 kJ/mol)

{"isomer": "O=C(O)CCNC(=O)Cc1cccs1", "relative_enthalpy_kj_per_mol": 0}
{"isomer": "CC(=O)O[C@H](Cc1cccs1)C(N)=O", "relative_enthalpy_kj_per_mol": 9}
{"isomer": "CC(=O)N[C@H](O)C(=O)Cc1cccs1", "relative_enthalpy_kj_per_mol": 62}
{"isomer": "CS(=O)(=O)CC(=O)Nc1ccccc1", "relative_enthalpy_kj_per_mol": 67}
{"isomer": "CS(=O)(=O)CNC(=O)c1ccccc1", "relative_enthalpy_kj_per_mol": 71}
{"isomer": "CC(=O)OCOC(=N)Cc1cccs1", "relative_enthalpy_kj_per_mol": 102}
{"isomer": "CCNS(=O)(=O)c1cccc(C=O)c1", "relative_enthalpy_kj_per_mol": 138}
{"isomer": "CS(=O)(=O)c1cccc(NCC=O)c1", "relative_enthalpy_kj_per_mol": 160}
{"isomer": "C[S@](=O)CC(=O)[C@@H](O)c1ccncc1", "relative_enthalpy_kj_per_mol": 185}
{"isomer": "C=CCNS(=O)(=O)c1cccc(O)c1", "relative_enthalpy_kj_per_mol": 187}
{"isomer": "CS(=O)(=O)[C@H]1O[C@@H]1c1ccc(N)cc1", "relative_enthalpy_kj_per_mol": 223}
{"isomer": "CS(=O)(=O)C/C(=N\\O)c1ccccc1", "relative_enthalpy_kj_per_mol": 256}

### C6H15NS (±1.5 kJ/mol)

{"isomer": "CSC[C@H](C)CCN", "relative_enthalpy_kj_per_mol": 0}
{"isomer": "C[C@H](CS)CN(C)C", "relative_enthalpy_kj_per_mol": 28}

### C9H8FNO3 (±3 kJ/mol)

{"isomer": "O=C(O)CNC(=O)c1cccc(F)c1", "relative_enthalpy_kj_per_mol": 0}
{"isomer": "NC(=O)COC(=O)c1cccc(F)c1", "relative_enthalpy_kj_per_mol": 22}
{"isomer": "O=C(Cc1ccc(F)cc1)O/N=C\\O", "relative_enthalpy_kj_per_mol": 222}

### C8H9BrFN5O (±1.1 kJ/mol)

{"isomer": "O/N=C\\N[C@H]1C[C@](F)(Br)Cc2ncnnc21", "relative_enthalpy_kj_per_mol": 0}
{"isomer": "O/N=C/N[C@H]1C[C@](F)(Br)Cc2ncnnc21", "relative_enthalpy_kj_per_mol": 1}
{"isomer": "O/N=C/N[C@H]1C[C@@](F)(Br)Cc2ncnnc21", "relative_enthalpy_kj_per_mol": 1}
{"isomer": "O/N=C\\N[C@H]1C[C@@](F)(Br)Cc2ncnnc21", "relative_enthalpy_kj_per_mol": 2}

### C14H22N2O3S2 (±1.3 kJ/mol)

{"isomer": "NC[C@]1(C[C@H](O)Cc2ccccc2)C[C@@H](S(N)(=O)=O)CS1", "relative_enthalpy_kj_per_mol": 0}
{"isomer": "NC[C@]1(C[C@@H](O)Cc2ccccc2)C[C@H](S(N)(=O)=O)CS1", "relative_enthalpy_kj_per_mol": 4}
{"isomer": "NC[C@]1(C[C@H](O)Cc2ccccc2)C[C@H](S(N)(=O)=O)CS1", "relative_enthalpy_kj_per_mol": 6}
{"isomer": "NC[C@]1(C[C@@H](O)Cc2ccccc2)C[C@@H](S(N)(=O)=O)CS1", "relative_enthalpy_kj_per_mol": 7}